Calculated reaction enthalpies from bond strengths (gas phase, 298.15 K, bond dissociation enthalpies in kJ/mol, machine-learned potential, ±2 kJ/mol)

C=CC(C=O)C(F)(F)F + O → C=CC(C(=O)O)C(F)(F)F + [H][H]: ΔH -17.9 kJ/mol
  broken: C-H in C=CC(C=O)C(F)(F)F 376.5, O-H in O 496.4
  formed: C-O in C=CC(C(=O)O)C(F)(F)F 455.4, H-H in [H][H] 435.4

C=CC(C=O)C=O + Cl → C=CC(Cl)C=O + C=O: ΔH 53.0 kJ/mol
  broken: C-C in C=CC(C=O)C=O 250.7, Cl-H in Cl 431.1
  formed: C-Cl in C=CC(Cl)C=O 260.3, C-H in C=O 368.5

C=CC(C=O)CC(C)=O + S → CC(=O)S + C=CC(C)C=O: ΔH 0.4 kJ/mol
  broken: C-C in C=CC(C=O)CC(C)=O 357.5, S-H in S 380.5
  formed: C-S in CC(=O)S 310.1, C-H in C=CC(C)C=O 427.5

C=CC(C=O)N(C)C + F → C=CC(F)C=O + CNC: ΔH 41.3 kJ/mol
  broken: C-N in C=CC(C=O)N(C)C 244.5, F-H in F 570.3
  formed: C-F in C=CC(F)C=O 380.9, N-H in CNC 392.6

C=CC(C=O)NC(C)=O + [H][H] → C=C + CC(=O)NCC=O: ΔH -28.1 kJ/mol
  broken: C-C in C=CC(C=O)NC(C)=O 332.3, H-H in [H][H] 435.4
  formed: C-H in C=C 462.1, C-H in CC(=O)NCC=O 333.7

C=CC(C=O)S(C)=O + OO → O + CS(=O)C(C=O)C=CO: ΔH -303.8 kJ/mol
  broken: H-C in C=CC(C=O)S(C)=O 466.6, O-O in OO 209.5
  formed: H-O in O 496.4, C-O in CS(=O)C(C=O)C=CO 483.5

C=CC([SiH3])C=O + C → CC([SiH3])C=O + C=C: ΔH 22.2 kJ/mol
  broken: C-C in C=CC([SiH3])C=O 386.5, C-H in C 438.0
  formed: C-C in CC([SiH3])C=O 340.2, C-H in C=C 462.1